## Computed electron affinities of radicals (gas phase, 298.15 K, from a machine-learned potential, ±2 kJ/mol)

| radical | anion | electron affinity (kJ/mol) |
| --- | --- | --- |
| CC1CC[C](C=O)CC1 | CC1CC[C-](C=O)CC1 | 156.4 |
| COC(C)(O)[CH]C(=O)O | COC(C)(O)[CH-]C(=O)O | 247.8 |
| COC(C)(O)CC([O])=O | COC(C)(O)CC(=O)[O-] | 387.3 |